Isomers, calculated (isolated molecules, 298.15 K, machine-learned potential, ±1 kJ/mol):

C13H24BN5O2S

| isomer | enthalpy above the lowest of these (kJ/mol) |
| --- | --- |
| CSC#CC[C@H](C)n1nnc(C(C)(C)[C@@H](B(O)O)N(C)C)n1 | 10.6 |
| CSC#CC[C@H](C)n1nnc(C(C)(C)[C@H](B(O)O)N(C)C)n1 | 0.0 |

C6H9NO

| isomer | enthalpy above the lowest of these (kJ/mol) |
| --- | --- |
| CO[C@H]1CC[C@H]1C#N | 6.7 |
| CO[C@H]1CC[C@@H]1C#N | 0.0 |